## Reaction thermochemistry, computed (gas phase, 298.15 K, from a machine-learned potential, ±3 kJ/mol)

| reaction | reaction enthalpy (kJ/mol) | ΔG (kJ/mol) |
| --- | --- | --- |
| C=COC(C=CCO)c1ccco1 + C -> C=COC(C=CC)c1ccco1 + CO | 16 | 4 |
| C=COC(C=CCOC)c1ccc(Cl)cc1 + ClCl -> C=COC(C=CCOC)c1ccc(Cl)cc1Cl + Cl | -115 | -113 |
| C=COC(C=CF)CCl + Cl -> CC(Cl)OC(C=CF)CCl | -78 | -34 |
| C=COC(C=CF)Oc1ccccc1 + ClCl -> C=COC(C=CF)Oc1ccccc1Cl + Cl | -115 | -109 |
| C=COC(C=CN(C)C)C1CC1 + Cl -> C=COC(C(Cl)CN(C)C)C1CC1 | -37 | 11 |
| C=COC(C=CN(C)C)c1ccc(F)cc1 + O -> CC(O)OC(C=CN(C)C)c1ccc(F)cc1 | -69 | -23 |
| C=COC(C=CN)C(F)(F)F + C=CC=C -> C=COC(C1CC=CCC1N)C(F)(F)F | -147 | -87 |
| C=COC(C=CNC(C)=O)CC(=O)O + CN -> C=COC(C=CNC(C)=O)CC(=O)NC + O | -42 | -40 |